Geometry and vibrations (computed, isolated molecules, Å, at the energy minimum)

COC(=O)[C@H]1C[C@H](CN)CO1, C7H13NO3

Harmonic vibrations (cm^-1): 39, 47, 101, 142, 150, 161, 214, 252, 287, 320, 352, 386, 410, 482, 698, 711, 749, 800, 811, 857, 860, 941, 959, 968, 993, 1006, 1032, 1057, 1104, 1133, 1158, 1186, 1186, 1210, 1218, 1235, 1245, 1277, 1307, 1322, 1345, 1375, 1392, 1403, 1435, 1479, 1490, 1496, 1509, 1517, 1529, 1655, 1808, 2973, 3034, 3058, 3066, 3067, 3081, 3103, 3110, 3140, 3148, 3180, 3506, 3598
Zero-point energy: 543 kJ/mol
Entropy at 298.15 K (vibrations below 60 cm^-1 counted as 60): 439.0 J/(mol K)
Rotational constants (GHz): 2.643, 0.621, 0.582

24
COC(=O)[C@H]1C[C@H](CN)CO1 C7H13NO3
H 0.57 0.57 2.72
H 0.59 -1.56 -0.78
C 1.30 -1.79 1.70
H 1.20 0.05 -1.16
C 0.66 -0.54 -0.42
O -0.78 0.44 1.20
H -1.53 -0.66 -0.33
H 1.94 -2.50 1.20
H 1.71 -1.63 2.71
H 2.40 -0.17 0.85
C -0.96 1.27 -1.05
O -1.38 0.88 -2.26
H -1.83 1.48 -4.13
H -0.08 -3.20 2.24
O -0.74 2.41 -0.74
C 0.56 0.64 1.64
H 0.90 1.63 1.34
H -0.70 -1.69 2.15
H -0.59 2.48 -3.33
C 1.36 -0.46 0.95
C -1.53 1.95 -3.20
H -2.29 2.65 -2.86
N -0.06 -2.34 1.71
C -0.74 0.06 -0.16

COC(=O)[C@H]1C[C@H](Cc2ccccc2)CO1, C13H16O3

Harmonic vibrations (cm^-1): 25, 27, 35, 58, 85, 102, 137, 156, 191, 234, 276, 285, 337, 350, 401, 411, 414, 490, 574, 623, 629, 666, 712, 734, 770, 810, 827, 847, 859, 895, 923, 930, 944, 955, 987, 996, 1005, 1019, 1036, 1050, 1068, 1080, 1113, 1139, 1156, 1168, 1175, 1186, 1199, 1210, 1218, 1234, 1241, 1264, 1284, 1309, 1315, 1335, 1360, 1371, 1375, 1404, 1413, 1479, 1487, 1491, 1496, 1496, 1509, 1526, 1533, 1632, 1654, 1806, 3027, 3034, 3049, 3058, 3066, 3078, 3096, 3106, 3125, 3148, 3168, 3169, 3182, 3185, 3195, 3207
Zero-point energy: 708 kJ/mol
Entropy at 298.15 K (vibrations below 60 cm^-1 counted as 60): 517.8 J/(mol K)
Rotational constants (GHz): 0.850, 0.296, 0.254

32
COC(=O)[C@H]1C[C@H](Cc2ccccc2)CO1 C13H16O3
C -0.07 -2.72 -2.54
H -1.15 0.60 -0.33
H 1.28 1.58 -1.87
H -2.24 -1.23 3.30
O -0.75 0.20 3.47
C 0.67 0.89 0.76
C 0.37 0.98 -1.79
C -0.62 2.67 -0.15
H -1.34 -0.99 -2.50
C -0.25 1.21 -0.42
C 0.68 -0.47 -2.03
H 0.72 -0.17 1.00
C 2.25 -2.32 -2.03
H -0.32 1.34 -2.56
H 1.43 -4.25 -2.50
C 0.05 1.74 1.87
C 1.97 -0.97 -1.87
H -0.87 -3.39 -2.81
C 1.22 -3.20 -2.37
H 3.26 -2.69 -1.91
H -2.57 0.07 4.45
C -0.34 -1.36 -2.37
O -2.28 1.10 2.09
C -1.80 -0.58 4.05
H 0.75 1.98 2.66
H -0.01 3.35 -0.74
H -1.33 -1.16 4.83
H 2.78 -0.28 -1.61
O -0.36 2.93 1.24
C -1.14 1.01 2.47
H -1.67 2.87 -0.35
H 1.68 1.25 0.56

COC(=O)[C@H]1C[C@@H](Cc2ccccc2)CO1, C13H16O3

Harmonic vibrations (cm^-1): 21, 26, 37, 42, 72, 127, 152, 170, 200, 241, 276, 278, 340, 351, 395, 411, 411, 483, 579, 616, 629, 706, 712, 716, 765, 767, 827, 856, 858, 874, 923, 928, 956, 966, 987, 1005, 1013, 1018, 1048, 1050, 1070, 1084, 1112, 1132, 1158, 1170, 1177, 1186, 1199, 1215, 1227, 1234, 1243, 1277, 1292, 1302, 1325, 1337, 1357, 1364, 1373, 1400, 1411, 1479, 1486, 1493, 1497, 1498, 1509, 1524, 1533, 1632, 1654, 1809, 3014, 3029, 3043, 3053, 3065, 3078, 3096, 3118, 3132, 3147, 3167, 3170, 3180, 3185, 3195, 3207
Zero-point energy: 709 kJ/mol
Entropy at 298.15 K (vibrations below 60 cm^-1 counted as 60): 515.9 J/(mol K)
Rotational constants (GHz): 0.993, 0.259, 0.226

32
COC(=O)[C@H]1C[C@@H](Cc2ccccc2)CO1 C13H16O3
H -3.04 -2.79 -2.30
C 0.83 1.16 -2.18
C -0.63 0.38 -0.50
C 1.33 -0.10 4.23
H 1.96 -0.70 -0.49
C 1.14 -1.20 3.40
C -1.40 0.81 -1.77
C 1.72 0.14 1.46
H 0.85 -2.15 3.81
H -2.23 1.47 -1.54
H 2.83 0.81 -0.24
H 2.20 2.19 1.89
C 0.74 1.05 -0.67
H 1.18 -0.19 5.29
H 1.20 -1.94 1.38
H 0.69 2.06 -0.25
C -1.93 -0.43 -2.47
O -0.49 1.50 -2.59
C 1.89 0.29 -0.03
H 1.50 1.94 -2.54
H -1.14 0.68 0.41
O -3.15 -0.74 -2.02
C -3.69 -1.96 -2.55
C 1.90 1.24 2.31
H -3.79 -1.88 -3.63
C 1.71 1.12 3.68
H 1.86 1.98 4.32
O -1.33 -1.08 -3.29
H 1.12 0.20 -2.62
C 1.34 -1.08 2.02
H -0.51 -0.71 -0.47
H -4.66 -2.08 -2.08

COC(=O)[C@H]1C[C@H](Cl)CO1, C6H9ClO3

Harmonic vibrations (cm^-1): 18, 30, 103, 142, 154, 220, 236, 333, 356, 365, 402, 642, 701, 724, 761, 792, 864, 930, 960, 963, 983, 1048, 1060, 1087, 1156, 1186, 1203, 1218, 1236, 1243, 1268, 1299, 1317, 1346, 1383, 1405, 1480, 1486, 1497, 1508, 1514, 1809, 3019, 3065, 3068, 3103, 3138, 3143, 3151, 3154, 3184
Zero-point energy: 397 kJ/mol
Entropy at 298.15 K (vibrations below 60 cm^-1 counted as 60): 418.7 J/(mol K)
Rotational constants (GHz): 3.060, 0.577, 0.535

19
COC(=O)[C@H]1C[C@H](Cl)CO1 C6H9ClO3
H 2.89 0.06 -1.71
Cl 1.62 -2.40 -2.24
H 1.53 1.21 -1.58
C -0.29 0.53 1.02
O -0.14 1.71 0.84
C -1.97 0.96 2.58
H -2.54 1.56 1.88
C 0.44 -0.55 0.26
H 0.61 -0.45 -3.09
H -2.63 0.39 3.22
O -1.17 -0.00 1.88
H -0.93 0.04 -1.33
C 1.86 0.18 -1.40
C 0.90 -0.77 -2.09
O 1.76 -0.15 -0.03
H -0.83 -1.71 -1.13
H 0.48 -1.46 0.86
H -1.33 1.61 3.17
C -0.26 -0.79 -1.10

COC(=O)[C@H]1C[C@@H](Cl)CO1, C6H9ClO3

Harmonic vibrations (cm^-1): 28, 44, 120, 149, 164, 239, 249, 283, 342, 372, 417, 492, 698, 706, 770, 827, 854, 953, 959, 974, 1018, 1046, 1087, 1107, 1157, 1186, 1200, 1218, 1239, 1248, 1282, 1301, 1324, 1341, 1379, 1402, 1480, 1497, 1501, 1509, 1526, 1814, 3047, 3068, 3081, 3107, 3119, 3146, 3150, 3151, 3184
Zero-point energy: 398 kJ/mol
Entropy at 298.15 K (vibrations below 60 cm^-1 counted as 60): 418.4 J/(mol K)
Rotational constants (GHz): 2.310, 0.607, 0.560

19
COC(=O)[C@H]1C[C@@H](Cl)CO1 C6H9ClO3
O 1.77 -0.39 0.52
H -1.76 2.02 -2.09
H 0.67 -2.33 2.02
O 0.52 0.78 -1.67
H 2.37 -2.32 0.28
C -0.53 -0.81 1.02
H -0.44 3.20 -1.92
H 1.18 -1.76 -0.93
O -0.76 1.98 -0.26
C -1.26 2.70 -1.40
C 0.31 -2.09 1.02
C 0.53 0.28 0.70
C 0.13 1.03 -0.56
H -1.28 -0.87 0.24
Cl -0.58 -3.51 0.44
C 1.48 -1.72 0.12
H 0.65 1.00 1.51
H -1.96 3.43 -1.00
H -1.03 -0.63 1.96

COC(=O)[C@H]1C[C@@H](N(C)C)CO1, C8H15NO3

Harmonic vibrations (cm^-1): 25, 42, 77, 131, 148, 156, 204, 223, 258, 268, 283, 326, 346, 370, 420, 456, 497, 573, 702, 716, 775, 855, 878, 941, 956, 971, 1022, 1049, 1068, 1091, 1096, 1103, 1130, 1166, 1185, 1186, 1215, 1221, 1245, 1256, 1262, 1295, 1311, 1318, 1346, 1358, 1396, 1413, 1443, 1474, 1478, 1496, 1497, 1500, 1503, 1509, 1511, 1518, 1526, 1813, 2921, 2937, 2944, 3030, 3063, 3067, 3084, 3086, 3099, 3127, 3131, 3134, 3136, 3150, 3182
Zero-point energy: 614 kJ/mol
Entropy at 298.15 K (vibrations below 60 cm^-1 counted as 60): 465.5 J/(mol K)
Rotational constants (GHz): 1.904, 0.495, 0.452

27
COC(=O)[C@H]1C[C@@H](N(C)C)CO1 C8H15NO3
O 1.38 0.86 -1.36
C 1.09 1.06 2.89
O -0.88 -1.42 -2.86
C -1.25 0.82 2.52
H 0.94 0.67 3.89
C 1.60 0.71 0.04
H -1.81 -2.88 -3.88
C 0.11 0.34 -1.66
C -0.72 0.39 -0.35
H 1.04 2.16 2.93
H -0.94 -3.45 -2.43
H -1.34 0.42 3.52
H 0.11 2.13 0.65
H -2.01 0.36 1.89
H 2.39 1.39 0.32
N 0.08 0.51 2.00
H -0.03 -3.01 -3.89
C 0.24 1.03 0.66
C -0.91 -2.78 -3.29
H -0.97 -0.61 -0.00
C 0.21 -1.09 -2.14
H 2.08 0.77 2.56
H -1.64 0.95 -0.48
H -0.33 0.94 -2.45
H 1.88 -0.32 0.28
O 1.11 -1.85 -1.90
H -1.43 1.90 2.55